Conformers of NC[C@H]1[C@H](OC(=O)C=O)C[C@H]1S(N)(=O)=O, computed (isolated molecules, atoms numbered as in the SMILES, hydrogens last, ±0.1 kcal/mol)

{"conformer": "1", "shape": "H16-N1-C2-C3 142°; N1-C2-C3-C4 -52°; C3-C4-O5-C6 -179°; C4-O5-C6-O7 1°; O5-C6-C8-O9 1°; hydrogen bond N1-H···O15 2.28 Å; hydrogen bond N13-H···N1 2.06 Å", "energy_above_the_lowest_kcal_per_mol": 0.00}
{"conformer": "2", "shape": "H16-N1-C2-C3 -164°; N1-C2-C3-C4 -178°; C3-C4-O5-C6 -176°; C4-O5-C6-O7 1°; O5-C6-C8-O9 -2°; hydrogen bond N1-H···O15 2.27 Å", "energy_above_the_lowest_kcal_per_mol": 0.31}
{"conformer": "3", "shape": "H16-N1-C2-C3 162°; N1-C2-C3-C4 -64°; C3-C4-O5-C6 -178°; C4-O5-C6-O7 1°; O5-C6-C8-O9 -1°; hydrogen bond N13-H···N1 2.05 Å", "energy_above_the_lowest_kcal_per_mol": 1.02}
{"conformer": "4", "shape": "H16-N1-C2-C3 -55°; N1-C2-C3-C4 -176°; C3-C4-O5-C6 85°; C4-O5-C6-O7 -1°; O5-C6-C8-O9 3°; hydrogen bond N1-H···O14 2.29 Å", "energy_above_the_lowest_kcal_per_mol": 1.27}
{"conformer": "5", "shape": "H16-N1-C2-C3 -164°; N1-C2-C3-C4 -180°; C3-C4-O5-C6 -177°; C4-O5-C6-O7 1°; O5-C6-C8-O9 1°; hydrogen bond N1-H···O14 2.25 Å", "energy_above_the_lowest_kcal_per_mol": 1.72}